**Computed enthalpies of homolysis (isolated molecules, 298.15 K, some bonds left out, from a machine-learned potential, ±0.019 eV)**

**CCC1C=CC1**

bond,radicals formed,enthalpy of homolysis (eV)
C-H,CCC1[C]=CC1 + [H],4.823
C-H,CCC1C=[C]C1 + [H],4.819
C-H,[CH2]CC1C=CC1 + [H],4.396
C-H,C[CH]C1C=CC1 + [H],4.270
C-H,CCC1[CH]C=C1 + [H],3.946
C-H,CC[C]1C=CC1 + [H],3.868
C-C,[CH3] + [CH2]C1C=CC1,3.859
C-C,[CH2]C + [CH]1C=CC1,3.476

**CC#CC=CC=O**

bond,radicals formed,enthalpy of homolysis (eV)
C-C,[C]#CC + [CH]=CC=O,6.038
C-C,[CH3] + [C]#CC=CC=O,5.521
C-H,CC#CC=[C]C=O + [H],4.959
C-H,CC#C[C]=CC=O + [H],4.364
C-C,[CH]=CC#CC + [CH]=O,4.318
C-H,CC#CC=C[C]=O + [H],3.921
C-H,[CH2]C#CC=CC=O + [H],3.782

**CC(=O)NC=[N+]=[N-]**

bond,radicals formed,enthalpy of homolysis (eV)
C-H,[CH2]C(=O)NC=[N+]=[N-] + [H],4.287
C-C,[CH3] + [N-]=[N+]=CN[C]=O,3.859
C-N,CC([NH])=O + [CH]=[N+]=[N-],3.817
C-H,CC(=O)N[C]=[N+]=[N-] + [H],3.684
N-H,CC(=O)[N]C=[N+]=[N-] + [H],3.328
C-N,C[C]=O + [N-]=[N+]=C[NH],2.598

**C#CCN1CC1**

bond,radicals formed,enthalpy of homolysis (eV)
C-H,[C]#CCN1CC1 + [H],5.761
C-C,[C]#C + [CH2]N1CC1,5.181
C-H,C#CCN1[CH]C1 + [H],4.543
C-H,C#C[CH]N1CC1 + [H],3.678
C-N,C#C[CH2] + C1C[N]1,2.887

**CC(C)C=CB(O)O**

bond,radicals formed,enthalpy of homolysis (eV)
B-O,CC(C)C=C[B]O + [OH],6.401
C-B,[CH]=CC(C)C + O[B]O,5.037
O-H,CC(C)C=CB([O])O + [H],4.985
C-H,CC(C)[C]=CB(O)O + [H],4.577
C-H,CC(C)C=[C]B(O)O + [H],4.512
C-H,[CH2]C(C)C=CB(O)O + [H],4.443
C-C,C[CH]C + [CH]=CB(O)O,4.217
C-H,C[C](C)C=CB(O)O + [H],3.506
C-C,[CH3] + C[CH]C=CB(O)O,3.126

**CCC(Cl)N(C)C**

bond,radicals formed,enthalpy of homolysis (eV)
C-H,[CH2]CC(Cl)N(C)C + [H],4.403
C-H,C[CH]C(Cl)N(C)C + [H],4.317
C-H,CC[C](Cl)N(C)C + [H],4.217
C-H,[CH2]N(C)C(Cl)CC + [H],4.107
C-C,[CH2]C + CN(C)[CH]Cl,3.772
C-Cl,CC[CH]N(C)C + [Cl],3.642
C-N,CC[CH]Cl + C[N]C,3.613
C-N,CCC(Cl)[N]C + [CH3],3.594

**OCc1csc(Br)n1**

bond,radicals formed,enthalpy of homolysis (eV)
C-H,OCc1[c]sc(Br)n1 + [H],5.147
O-H,[O]Cc1csc(Br)n1 + [H],4.574
C-C,[CH2]O + Brc1n[c]cs1,4.481
C-O,[OH] + [CH2]c1csc(Br)n1,3.564
C-H,O[CH]c1csc(Br)n1 + [H],3.542
C-Br,OCc1cs[c]n1 + [Br],3.409